## Enthalpies of isomers (computed, isolated molecules, 298.15 K)

### C5H11ClN2O (±0.4 kcal/mol)

isomer: relative enthalpy (kcal/mol)
CON1CCN(Cl)CC1: 88.3
NC[C@@H]1CN(Cl)CCO1: 52.0
OCN1CCN(Cl)CC1: 51.7
NCN[C@@H]1[C@@H](Cl)[C@@H]1CO: 46.5
CN(C)CC(=N)OCCl: 37.0
NCN1CCO[C@@H](Cl)C1: 31.9
CN[C@@H]1CN[C@@H](Cl)[C@@H]1O: 25.4
CC(C)(C)NC(=O)NCl: 20.0
N[C@@H]1NCC[C@]1(Cl)CO: 19.2
CC[C@@H](N)C(=O)NCCl: 4.6
CCCNC(=O)[C@@H](N)Cl: 3.3
CCCNC(=O)NCCl: 0.0

### C8H11NO2S (±0.2 kcal/mol)

OCC/C(Cc1cccs1)=N\O: 0.2
OCC/C(Cc1cccs1)=N/O: 0.0

### C9H11FO (±0.2 kcal/mol)

C=C/C=C(/CF)C(=O)C1CC1: 0.9
C=C/C=C(\CF)C(=O)C1CC1: 0.0

### C5H5F3O3 (±0.5 kcal/mol)

O=C=C(CO)COC(F)(F)F: 30.7
O=C(C[C@@H]1CO1)OC(F)(F)F: 25.6
CC(=O)/C=C(\O)OC(F)(F)F: 3.8
O=C1OC[C@@H](C(F)(F)F)[C@@H]1O: 0.0

### C7H14NOP (±0.2 kcal/mol)

CC(=O)C/C=N\CP(C)C: 2.3
CC(=O)C/C=N/CP(C)C: 0.0

### C20H12N2O (±0.3 kcal/mol)

C#Cc1cc2ccc3cccnc3c2cc1/C=C\c1ccon1: 2.8
C#Cc1cc2ccc3cccnc3c2cc1/C=C/c1ccon1: 0.0